Reaction energies (calculated, isolated molecules, 298.15 K, from a machine-learned potential, ±0.03 eV)

reaction: reaction enthalpy (eV) | ΔG (eV)
O=C(NCF)OCC1CC1 + ClCl (chlorine) -> O=C(NC(F)Cl)OCC1CC1 + Cl (hydrogen chloride): -1.258 | -1.228
O=C(NCF)OCC1CC1 + ClCl (chlorine) -> O=C(NCF)OC(Cl)C1CC1 + Cl (hydrogen chloride): -1.287 | -1.248